Reaction enthalpies from bond strengths, calculated (gas phase, 298.15 K, bond dissociation enthalpies in kJ/mol, ±3 kJ/mol):

O=[N+]([O-])c1cccc2ccc(Cl)cc12 + C -> Cc1cccc2ccc(Cl)cc12 + O=[NH+][O-]: ΔH 2 kJ/mol
  broken: C-N in O=[N+]([O-])c1cccc2ccc(Cl)cc12 293, C-H in C 438
  formed: C-C in Cc1cccc2ccc(Cl)cc12 435, N-H in O=[NH+][O-] 294